Distorted molecules: calculated positions (Å) and forces (kcal/mol/Å, ±0.2); atoms in the order of the SMILES, hydrogens last

CP(C)OC(=O)CC(=O)O:

Energy above the relaxed shape: 35.0 kcal/mol

C1: at (2.459, -0.842, -1.544); force (-29.3, 25.1, 129.6)
P2: at (0.925, 0.165, -1.642); force (24.7, 17.7, 12.5)
C3: at (-0.173, -1.095, -2.160); force (25.7, -98.7, -34.9)
O4: at (0.647, 0.088, 0.066); force (33.5, -22.0, -11.9)
C5: at (-0.422, 0.617, 0.526); force (-37.3, 46.8, 16.5)
O6: at (-1.269, 1.126, -0.220); force (0.3, -13.2, 16.2)
C7: at (-0.465, 0.682, 2.075); force (-87.8, -51.1, -60.2)
C8: at (-1.783, 1.271, 2.665); force (128.1, -56.3, 155.7)
O9: at (-1.826, 1.281, 3.927); force (-5.0, -0.1, -74.0)
O10: at (-2.624, 1.747, 1.939); force (-109.6, 48.7, -138.3)
H11: at (3.243, -0.255, -1.025); force (-10.8, -1.7, -6.9)
H12: at (2.770, -0.969, -2.471); force (33.2, -30.4, -97.4)
H13: at (2.298, -1.730, -0.874); force (3.0, 11.1, -27.9)
H14: at (-0.042, -2.117, -1.634); force (-3.0, 38.8, -7.2)
H15: at (0.073, -1.420, -3.235); force (-2.7, 19.8, 28.4)
H16: at (-1.187, -0.874, -2.174); force (-40.7, 17.5, 3.5)
H17: at (0.310, 1.267, 2.364); force (56.7, 29.0, 28.5)
H18: at (-0.442, -0.381, 2.355); force (12.3, 12.9, 12.1)
H19: at (-2.459, 1.595, 0.902); force (8.7, 6.0, 55.6)

COc1ccc([C@H]2COC(=O)[C@@H]2[S@@](C)=O)cc1:

Energy above the relaxed shape: 11.4 kcal/mol

C1: at (5.044, -0.831, -0.617); force (-26.6, -22.4, 24.1)
O2: at (4.322, 0.370, -0.545); force (-4.6, 24.3, -1.3)
C3: at (2.967, 0.349, -0.594); force (-19.8, -58.8, -6.4)
C4: at (2.250, 1.532, -0.526); force (26.9, 18.6, -0.5)
C5: at (0.870, 1.549, -0.580); force (-5.9, -12.0, 1.4)
C6: at (0.136, 0.366, -0.682); force (19.4, -30.3, -5.8)
C7: at (-1.359, 0.369, -0.690); force (-0.4, 57.3, 3.3)
C8: at (-2.002, -0.661, -1.576); force (-54.5, -1.9, -7.1)
O9: at (-2.292, -1.822, -0.754); force (9.1, 15.4, 12.4)
C10: at (-2.258, -1.445, 0.554); force (8.5, 16.0, -6.0)
O11: at (-2.495, -2.191, 1.446); force (-6.0, -15.7, 13.6)
C12: at (-1.884, 0.048, 0.704); force (-62.5, -29.7, -60.4)
S13: at (-3.487, 1.002, 0.956); force (10.8, -13.4, -10.6)
C14: at (-3.599, 0.639, 2.675); force (-15.1, -42.2, 17.9)
O15: at (-3.110, 2.418, 0.818); force (0.9, 10.0, -0.8)
C16: at (0.829, -0.877, -0.744); force (30.4, 38.2, 2.3)
C17: at (2.246, -0.889, -0.723); force (-9.1, 20.0, 5.5)
H18: at (4.805, -1.482, 0.271); force (4.6, 10.7, -20.5)
H19: at (4.857, -1.372, -1.540); force (-2.6, -1.7, -2.2)
H20: at (6.062, -0.554, -0.568); force (23.7, 6.3, 0.6)
H21: at (2.848, 2.451, -0.462); force (-11.4, -7.8, 0.7)
H22: at (0.349, 2.487, -0.519); force (-2.8, 5.1, -0.7)
H23: at (-1.692, 1.419, -0.986); force (7.2, -29.2, 7.2)
H24: at (-1.403, -0.968, -2.406); force (11.0, -5.7, -8.6)
H25: at (-3.016, -0.334, -1.977); force (29.9, -3.1, 10.5)
H26: at (-1.286, 0.238, 1.518); force (35.0, 9.9, 38.9)
H27: at (-2.753, 1.062, 3.185); force (7.7, 7.8, 5.2)
H28: at (-3.591, -0.493, 2.827); force (-0.5, 32.4, -7.7)
H29: at (-4.543, 1.035, 3.064); force (6.6, 0.6, -3.2)
H30: at (0.311, -1.812, -0.800); force (-6.5, -7.2, -1.9)
H31: at (2.766, -1.845, -0.775); force (-3.4, 8.5, 0.4)

CC(=O)CC/N=C\OC(C)=O:

Energy above the relaxed shape: 40.9 kcal/mol

C1: at (-2.155, -2.710, -0.025); force (124.4, 31.7, 80.4)
C2: at (-1.304, -1.355, -0.304); force (-37.8, -157.2, -101.1)
O3: at (-1.328, -0.445, 0.377); force (-0.2, 120.8, 104.2)
C4: at (-0.649, -1.320, -1.670); force (59.5, -10.1, 18.1)
C5: at (0.424, -0.142, -1.688); force (-87.7, -55.2, -25.2)
N6: at (1.444, -0.559, -0.888); force (53.9, 13.0, 55.8)
C7: at (1.764, 0.177, 0.091); force (56.9, -40.6, 42.5)
O8: at (1.191, 1.382, 0.391); force (-5.3, 14.9, 1.9)
C9: at (1.428, 1.972, 1.623); force (37.3, -62.2, 42.7)
C10: at (0.571, 3.197, 1.807); force (55.4, -7.6, -115.2)
O11: at (2.186, 1.426, 2.451); force (-48.8, 48.3, -50.4)
H12: at (-2.699, -2.582, 0.896); force (-12.2, -1.2, -1.9)
H13: at (-2.625, -2.967, -0.858); force (-58.9, -22.9, -77.2)
H14: at (-1.360, -3.528, 0.144); force (-25.8, 26.1, -3.2)
H15: at (-1.389, -1.161, -2.384); force (-35.1, 12.2, -28.0)
H16: at (-0.201, -2.313, -1.963); force (-4.0, 23.0, 12.8)
H17: at (0.735, -0.096, -2.673); force (18.2, 8.0, -47.8)
H18: at (-0.128, 0.717, -1.433); force (-5.9, 30.5, 12.0)
H19: at (2.602, -0.199, 0.823); force (-42.3, 25.4, -33.1)
H20: at (0.878, 3.895, 0.921); force (-14.4, -25.5, 32.8)
H21: at (-0.432, 2.953, 1.635); force (-34.3, -5.8, 6.7)
H22: at (0.876, 3.660, 2.643); force (7.4, 34.5, 73.2)

OCC[C@H]1C[C@H]1F:

Energy above the relaxed shape: 65.8 kcal/mol

O1: at (-1.898, -0.993, -0.753); force (-84.1, 89.3, 100.9)
C2: at (-0.805, -0.874, -1.476); force (38.8, 37.8, -127.1)
C3: at (0.263, 0.070, -1.028); force (10.6, -9.2, 57.6)
C4: at (0.712, -0.264, 0.473); force (5.8, -60.8, -107.4)
C5: at (1.403, 0.747, 1.262); force (-59.2, 81.1, -42.5)
C6: at (0.031, 0.368, 1.530); force (-133.2, -64.1, 123.0)
F7: at (-1.203, 1.180, 1.260); force (63.8, -21.7, 4.5)
H8: at (-2.152, 0.021, -0.278); force (28.9, -102.5, -47.3)
H9: at (-0.311, -1.811, -1.656); force (-4.7, -21.3, 5.3)
H10: at (-1.103, -0.516, -2.638); force (18.1, -16.2, 56.1)
H11: at (-0.073, 1.071, -1.029); force (-16.1, 27.9, 3.5)
H12: at (1.071, 0.089, -1.725); force (18.4, -11.1, -6.8)
H13: at (0.976, -1.355, 0.586); force (-5.9, 31.8, 1.4)
H14: at (2.096, 0.619, 1.951); force (70.0, -20.8, 67.0)
H15: at (1.308, 1.780, 0.928); force (17.1, -4.1, -15.1)
H16: at (-0.342, -0.414, 2.545); force (31.6, 63.8, -72.9)

C#CC[C@H]1CC[C@@H](Cl)C1:

Energy above the relaxed shape: 8.4 kcal/mol

C1: at (-1.447, -2.641, 2.152); force (-0.3, 75.6, -84.8)
C2: at (-1.461, -1.813, 1.226); force (-0.7, -66.5, 83.2)
C3: at (-1.461, -0.834, 0.196); force (15.4, 9.9, -47.9)
C4: at (-0.001, -0.550, -0.352); force (-36.4, 1.5, 25.5)
C5: at (-0.041, 0.446, -1.520); force (-17.5, -40.6, -38.1)
C6: at (1.092, 1.359, -1.282); force (42.2, 24.9, 1.9)
C7: at (1.142, 1.537, 0.209); force (-24.8, -30.4, 30.0)
Cl8: at (-0.221, 2.574, 0.796); force (-0.3, 4.3, -4.8)
C9: at (0.883, 0.101, 0.745); force (0.9, 6.3, -20.6)
H10: at (-1.483, -3.272, 2.959); force (-0.2, -25.4, 28.3)
H11: at (-1.909, 0.105, 0.522); force (-0.9, -1.1, 0.5)
H12: at (-2.044, -1.241, -0.661); force (3.7, 10.1, 10.6)
H13: at (0.360, -1.521, -0.656); force (10.0, -3.9, -2.1)
H14: at (-0.997, 0.964, -1.546); force (0.3, 3.8, 3.2)
H15: at (0.033, -0.099, -2.514); force (-0.5, 15.5, 25.9)
H16: at (1.049, 2.323, -1.757); force (-4.8, 6.5, -10.1)
H17: at (2.064, 0.914, -1.578); force (-11.0, 0.5, 2.4)
H18: at (2.003, 1.959, 0.673); force (16.9, 10.3, -3.5)
H19: at (0.454, 0.063, 1.743); force (-1.1, 2.2, -1.7)
H20: at (1.836, -0.407, 0.772); force (9.1, -3.6, 2.3)

C=CO[C@H](F)/C=C/Cl:

Energy above the relaxed shape: 16.7 kcal/mol

C1: at (-0.013, 0.324, -2.531); force (40.0, 26.8, 47.4)
C2: at (0.974, 0.694, -1.648); force (-43.8, -32.8, -80.6)
O3: at (0.888, 0.716, -0.358); force (-23.0, 0.9, 92.2)
C4: at (-0.301, 0.209, 0.265); force (33.3, -48.5, -17.9)
F5: at (-1.312, 1.034, 0.066); force (-32.7, 41.0, -5.2)
C6: at (-0.049, 0.058, 1.735); force (-40.1, -109.6, -63.9)
C7: at (-0.286, -1.096, 2.370); force (-4.9, 2.1, -52.6)
Cl8: at (-0.074, -1.354, 3.992); force (5.3, -2.7, 37.9)
H9: at (-1.040, 0.249, -2.249); force (-7.6, -4.7, 0.8)
H10: at (0.277, 0.328, -3.535); force (2.2, -2.8, -30.4)
H11: at (1.983, 0.860, -1.942); force (11.4, 5.2, -11.2)
H12: at (-0.608, -0.727, -0.273); force (15.4, 8.9, 14.6)
H13: at (0.265, 0.862, 2.167); force (42.6, 106.5, 64.7)
H14: at (-0.618, -1.984, 1.822); force (1.8, 9.7, 4.2)

CC(C)(C)/C=C/COO:

Energy above the relaxed shape: 53.6 kcal/mol

C1: at (-0.480, -1.464, -1.451); force (133.2, 80.9, -190.6)
C2: at (-0.318, 0.039, -1.098); force (-61.3, -29.5, 12.9)
C3: at (-1.749, 0.529, -0.791); force (-0.2, 46.6, 22.2)
C4: at (0.289, 0.852, -2.211); force (57.8, -2.5, -26.5)
C5: at (0.474, 0.053, 0.144); force (121.7, 6.5, -2.8)
C6: at (0.286, 0.494, 1.387); force (-105.5, 30.3, -18.3)
C7: at (1.302, 0.541, 2.424); force (-17.9, 59.7, 89.9)
O8: at (0.989, -0.267, 3.633); force (0.7, 1.4, -46.0)
O9: at (1.120, -1.611, 3.071); force (-58.5, -17.1, -7.0)
H10: at (-0.897, -2.015, -0.809); force (-75.5, -92.8, 120.1)
H11: at (0.623, -1.841, -1.665); force (-47.4, 8.5, 15.6)
H12: at (-0.953, -1.640, -2.506); force (9.5, 13.6, 43.9)
H13: at (-2.253, -0.019, 0.053); force (9.4, 5.9, -27.2)
H14: at (-1.750, 1.625, -0.477); force (6.7, -27.5, -1.5)
H15: at (-2.319, 0.602, -1.706); force (-10.2, -16.3, -3.4)
H16: at (0.440, 1.895, -1.868); force (-14.2, -8.0, -12.2)
H17: at (1.385, 0.537, -2.440); force (-38.6, 2.5, 12.7)
H18: at (-0.209, 0.735, -3.219); force (2.3, 9.8, 31.7)
H19: at (1.674, -0.168, -0.058); force (-68.7, 0.3, 8.4)
H20: at (-0.842, 0.968, 1.568); force (71.1, -30.5, 2.6)
H21: at (2.251, 0.213, 2.123); force (29.7, -6.2, -16.8)
H22: at (1.372, 1.620, 2.936); force (-1.7, -49.0, -30.4)
H23: at (0.162, -1.795, 2.721); force (57.7, 13.2, 22.4)

CC(=O)O[C@@H]1C=C[C@@H](CC#N)C=C1:

Energy above the relaxed shape: 186.5 kcal/mol

C1: at (0.731, 0.386, 4.284); force (-102.4, 47.7, -10.6)
C2: at (0.256, -0.421, 3.078); force (-10.8, -102.3, -18.8)
O3: at (-0.361, -1.587, 3.118); force (65.8, 136.4, -2.2)
O4: at (0.678, 0.146, 1.890); force (-13.1, -16.3, 73.7)
C5: at (0.449, -0.621, 0.732); force (-106.2, 354.1, -67.7)
C6: at (1.346, -0.015, -0.212); force (4.9, 44.6, -89.1)
C7: at (0.937, 0.530, -1.445); force (23.5, -47.4, 53.2)
C8: at (-0.503, 0.553, -1.937); force (-30.8, 10.7, 35.1)
C9: at (-0.899, -0.106, -3.219); force (121.4, -133.8, -29.9)
C10: at (-0.033, 0.331, -4.493); force (-88.9, -29.7, 106.5)
N11: at (0.581, 0.873, -5.279); force (36.6, 22.5, -46.5)
C12: at (-1.576, 0.011, -0.664); force (52.5, 143.1, -367.8)
C13: at (-1.034, -0.303, 0.286); force (128.2, -207.4, 418.5)
H14: at (0.342, -0.197, 5.131); force (20.6, 8.6, 1.0)
H15: at (1.735, 0.862, 4.335); force (-21.2, -17.5, -7.4)
H16: at (-0.189, 1.349, 4.226); force (67.3, -56.1, 6.4)
H17: at (0.567, -1.473, 0.846); force (40.4, -328.3, 52.3)
H18: at (2.389, 0.176, 0.088); force (-12.1, -12.7, -6.3)
H19: at (1.867, 0.705, -1.991); force (-20.9, 20.1, -18.0)
H20: at (-0.863, 1.537, -2.212); force (10.2, 24.7, 22.7)
H21: at (-1.911, -0.385, -3.353); force (-24.5, 17.8, -14.1)
H22: at (-0.449, -1.364, -3.039); force (-26.0, 75.1, -17.6)
H23: at (-2.425, 0.105, -1.062); force (-161.7, 9.8, -44.9)
H24: at (-1.808, -0.846, 1.081); force (47.2, 36.0, -28.4)